Calculated reaction thermochemistry (gas phase, 298.15 K, ±0.03 eV)

reaction: type, ΔH (eV)
- OB(O)C1C=CCCC1[SiH3] + bromine (BrBr) ⇌ OB(O)C1C([SiH3])CCC(Br)C1Br: addition of bromine to the C=C bond, -1.320
- OB(O)C1C=CCCC1[SiH3] + hydrogen bromide (Br) ⇌ OB(O)C1CC(Br)CCC1[SiH3]: addition of hydrogen bromide to the C=C bond, -0.749
- OB(O)C1C=CCCC1[SiH3] + hydrogen bromide (Br) ⇌ OB(O)C1C([SiH3])CCCC1Br: addition of hydrogen bromide to the C=C bond, -0.797
- OB(O)C1C=CCCC1[SiH3] + hydrogen chloride (Cl) ⇌ OB(O)C1CC(Cl)CCC1[SiH3]: addition of hydrogen chloride to the C=C bond, -0.663
- OB(O)C1C=CCCC1[SiH3] + water (O) ⇌ OB(O)C1CC(O)CCC1[SiH3]: addition of water to the C=C bond, -0.435
- OB(O)C1C=CCCC1[SiH3] + water (O) ⇌ OB(O)C1C(O)CCCC1[SiH3]: addition of water to the C=C bond, -0.542
- OB(O)C1C=CCCC1[SiH3] + hydrogen chloride (Cl) ⇌ OB(O)C1C([SiH3])CCCC1Cl: addition of hydrogen chloride to the C=C bond, -0.712
- OB(O)C1C=CCCC1[SiH3] + chlorine (ClCl) ⇌ OB(O)C1C=CCC(Cl)C1[SiH3] + hydrogen chloride (Cl): chlorination of a saturated carbon, -1.412
- CC(=O)NCC(=O)C=C(O)c1ccco1 + methanol (CO) ⇌ COC(O)(C=C(O)c1ccco1)CNC(C)=O: addition of methanol to the carbonyl group, -0.032
- CC(=O)NCC(=O)C=C(O)c1ccco1 + water (O) ⇌ CC(=O)NCC(=O)CC(O)(O)c1ccco1: addition of water to the C=C bond, 0.015
- CC(=O)NCC(=O)C=C(O)c1ccco1 + chlorine (ClCl) ⇌ CC(=O)NCC(=O)C=C(O)c1ccc(Cl)o1 + hydrogen chloride (Cl): chlorination of the aromatic ring, -1.135
- CC(=O)NCC(=O)C=C(O)c1ccco1 + 1,3-butadiene (C=CC=C) ⇌ CC(=O)NCC(=O)C1CC=CCC1(O)c1ccco1: Diels-Alder reaction with 1,3-butadiene, -1.098
- CC(=O)NCC(=O)C=C(O)c1ccco1 + water (O) ⇌ acetic acid (CC(=O)O) + NCC(=O)C=C(O)c1ccco1: hydrolysis of the C(=O)-N bond, 0.274
- CC(=O)NCC(=O)C=C(O)c1ccco1 + hydroxylamine (NO) ⇌ CC(=O)NCC(C=C(O)c1ccco1)=NO + water (O): oxime formation, -0.221
- CC(=O)NCC(=O)C=C(O)c1ccco1 + hydrogen bromide (Br) ⇌ CC(=O)NCC(=O)CC(O)(Br)c1ccco1: addition of hydrogen bromide to the C=C bond, -0.070
- C=CCC(C)CO + hydrogen chloride (Cl) ⇌ CC(Cl)CC(C)CO: addition of hydrogen chloride to the C=C bond, -0.763
- C=CCC(C)CO + chlorine (ClCl) ⇌ C=CCC(CO)CCl + hydrogen chloride (Cl): chlorination of a saturated carbon, -1.238
- C=CCC(C)CO + chlorine (ClCl) ⇌ C=CC(Cl)C(C)CO + hydrogen chloride (Cl): chlorination of a saturated carbon, -1.290
- C=CCC(C)CO + water (O) ⇌ CC(O)CC(C)CO: addition of water to the C=C bond, -0.560
- C=CCC(C)CO + methane (C) ⇌ C=CCCCO + ethane (CC): exchange of groups with methane, 0.191
- C=CCC(C)CO + hydrogen chloride (Cl) ⇌ CC(CO)CCCCl: addition of hydrogen chloride to the C=C bond, -0.584
- C=CCC(C)CO + 1,3-butadiene (C=CC=C) ⇌ CC(CO)CC1CC=CCC1: Diels-Alder reaction with 1,3-butadiene, -1.668
- C=CCC(C)CO + hydrogen bromide (Br) ⇌ CC(CO)CCCBr: addition of hydrogen bromide to the C=C bond, -0.692